## Proton affinities (computed, gas phase, 298.15 K, machine-learned potential, ±0.5 kcal/mol)

### COCC(N)(C#N)CSC

| ion formed | atom | proton affinity (kcal/mol) |
| --- | --- | --- |
| COCC([NH3+])(C#N)CSC | N | 215.3 |
| COCC(N)(C#N)C[SH+]C | S | 204.5 |
| COCC(N)(C#[NH+])CSC | N | 198.2 |

### COCC(N)(C#N)Cc1ccc(N)cc1

| ion formed | atom | proton affinity (kcal/mol) |
| --- | --- | --- |
| COCC([NH3+])(C#N)Cc1ccc(N)cc1 | N | 220.4 |
| COCC(N)(C#N)Cc1ccc([NH3+])cc1 | N | 211.1 |
| COCC(N)(C#[NH+])Cc1ccc(N)cc1 | N | 201.9 |

### COCC(N)C#N

| ion formed | atom | proton affinity (kcal/mol) |
| --- | --- | --- |
| COCC([NH3+])C#N | N | 207.5 |
| COCC(N)C#[NH+] | N | 193.4 |